# Conformers, computed (isolated molecules, atoms numbered as in the SMILES, hydrogens last, from a machine-learned potential, ±0.1 kcal/mol)

## CC(=O)N1CC[C@@H](/C=N/c2nc(CO)ns2)C1

conformer	shape	relative energy (kcal/mol)
1	C1-C2-N4-C5 -173°; C6-C7-C8-N9 112°; C8-N9-C10-N11 11°; N11-C12-C13-O14 -178°; C12-C13-O14-H29 -6°; hydrogen bond O14-H···N15 2.10 Å	0.00
2	C1-C2-N4-C5 0°; C6-C7-C8-N9 -118°; C8-N9-C10-N11 -7°; N11-C12-C13-O14 -178°; C12-C13-O14-H29 -5°; hydrogen bond O14-H···N15 2.10 Å	0.26
3	C1-C2-N4-C5 -179°; C6-C7-C8-N9 118°; C8-N9-C10-N11 8°; N11-C12-C13-O14 180°; C12-C13-O14-H29 2°; hydrogen bond O14-H···N15 2.10 Å	0.40
4	C1-C2-N4-C5 -179°; C6-C7-C8-N9 -121°; C8-N9-C10-N11 -17°; N11-C12-C13-O14 -179°; C12-C13-O14-H29 -2°; hydrogen bond O14-H···N15 2.09 Å	0.41
5	C1-C2-N4-C5 -179°; C6-C7-C8-N9 121°; C8-N9-C10-N11 -8°; N11-C12-C13-O14 179°; C12-C13-O14-H29 1°; hydrogen bond O14-H···N15 2.09 Å	0.42

## CC(=O)N1CC[C@@H](/C=N\c2nc(CO)ns2)C1

conformer	shape	relative energy (kcal/mol)
1	C1-C2-N4-C5 -1°; C6-C7-C8-N9 -103°; C8-N9-C10-N11 55°; N11-C12-C13-O14 -176°; C12-C13-O14-H29 -6°; hydrogen bond O14-H···N15 2.10 Å	0.00
2	C1-C2-N4-C5 -179°; C6-C7-C8-N9 -143°; C8-N9-C10-N11 -51°; N11-C12-C13-O14 178°; C12-C13-O14-H29 2°; hydrogen bond O14-H···N15 2.10 Å	0.25
3	C1-C2-N4-C5 -179°; C6-C7-C8-N9 -103°; C8-N9-C10-N11 48°; N11-C12-C13-O14 -179°; C12-C13-O14-H29 -2°; hydrogen bond O14-H···N15 2.10 Å	0.48
4	C1-C2-N4-C5 3°; C6-C7-C8-N9 -139°; C8-N9-C10-N11 -52°; N11-C12-C13-O14 176°; C12-C13-O14-H29 7°; hydrogen bond O14-H···N15 2.10 Å	0.62
5	C1-C2-N4-C5 -1°; C6-C7-C8-N9 -104°; C8-N9-C10-N11 64°; N11-C12-C13-O14 -33°; C12-C13-O14-H29 44°	0.68

## CC(C)(C)c1cnc2cc(NS(=O)(=O)c3cnsc3)ccc2n1

conformer	shape	relative energy (kcal/mol)
1	C1-C2-C5-C6 -119°; C9-C10-N11-S12 -113°; C10-N11-S12-O13 -58°; N11-S12-C15-C16 89°	0.00
2	C1-C2-C5-C6 6°; C9-C10-N11-S12 118°; C10-N11-S12-O13 -170°; N11-S12-C15-C16 -91°	0.00
3	C1-C2-C5-C6 -61°; C9-C10-N11-S12 -63°; C10-N11-S12-O13 -170°; N11-S12-C15-C16 79°	0.69
4	C1-C2-C5-C6 -61°; C9-C10-N11-S12 150°; C10-N11-S12-O13 -26°; N11-S12-C15-C16 60°	2.21
5	C1-C2-C5-C6 179°; C9-C10-N11-S12 104°; C10-N11-S12-O13 -27°; N11-S12-C15-C16 67°	2.70

## N#C[P@@H]CC1CC1

conformer	shape	relative energy (kcal/mol)
1	C2-P3-C4-C5 52°; P3-C4-C5-C6 83°	0.00
2	C2-P3-C4-C5 52°; P3-C4-C5-C6 -89°	0.39
3	C2-P3-C4-C5 -69°; P3-C4-C5-C6 -78°	0.58
4	C2-P3-C4-C5 171°; P3-C4-C5-C6 -84°	0.70
5	C2-P3-C4-C5 167°; P3-C4-C5-C6 77°	0.84

15
N#C[P@@H]CC1CC1 conformer 1, 0.00 kcal/mol
N 1.6350 -0.1546 3.2020
C 1.8135 0.1877 2.1079
P 2.2021 0.6448 0.4237
C 0.9847 -0.4501 -0.4354
C -0.4391 -0.3424 0.0313
C -1.3047 0.7517 -0.5210
C -1.5497 -0.6791 -0.9214
H 1.4135 1.8150 0.4543
H 1.3632 -1.4699 -0.3399
H 1.0602 -0.1862 -1.4938
H -0.5995 -0.6028 1.0688
H -2.0161 1.2243 0.1376
H -0.8664 1.4059 -1.2618
H -1.2728 -0.9704 -1.9241
H -2.4240 -1.1739 -0.5285

15
N#C[P@@H]CC1CC1 conformer 2, 0.39 kcal/mol
N 2.2961 1.9914 -1.0728
C 2.2532 0.9700 -0.5248
P 2.3031 -0.5419 0.4283
C 0.5294 -0.6446 0.9371
C -0.4942 -0.5324 -0.1573
C -1.0045 0.8208 -0.5568
C -1.8999 -0.1264 0.1925
H 2.2229 -1.3804 -0.7041
H 0.3738 0.1322 1.6891
H 0.4481 -1.6017 1.4597
H -0.3910 -1.2592 -0.9527
H -0.6129 1.6741 -0.0234
H -1.2061 0.9985 -1.6013
H -2.7108 -0.5947 -0.3432
H -2.1070 0.0943 1.2295

15
N#C[P@@H]CC1CC1 conformer 3, 0.58 kcal/mol
N 0.9150 -1.5464 -3.1280
C 0.5563 -1.7947 -2.0530
P 0.1306 -2.1261 -0.3481
C -0.8231 -0.5698 -0.0273
C 0.0975 0.6207 -0.0293
C 0.9469 0.8916 1.1795
C -0.2124 1.7938 0.8549
H -0.9516 -2.9701 -0.6778
H -1.2684 -0.6936 0.9629
H -1.6291 -0.4521 -0.7497
H 0.5420 0.8488 -0.9889
H 0.8387 0.2209 2.0199
H 1.9452 1.2705 1.0270
H 0.0029 2.7815 0.4781
H -1.0906 1.7251 1.4798

15
N#C[P@@H]CC1CC1 conformer 4, 0.70 kcal/mol
N -2.4711 -1.5421 3.1481
C -2.2653 -1.0348 2.1251
P -2.0077 -0.1408 0.5989
C -0.2044 0.2315 0.7963
C 0.3232 0.7993 -0.4947
C 0.7449 -0.1451 -1.5862
C 1.7782 0.6416 -0.8269
H -1.8763 -1.3040 -0.1878
H 0.3446 -0.6676 1.0741
H -0.1085 0.9500 1.6115
H -0.1420 1.7222 -0.8156
H 0.6752 -1.2034 -1.3785
H 0.5453 0.1319 -2.6094
H 2.2711 1.4542 -1.3370
H 2.3927 0.1070 -0.1180

## O=[N+]([O-])[C@@H](O)c1nccnn1

conformer	shape	relative energy (kcal/mol)
1	O1-N2-C4-O5 144°; N2-C4-O5-H13 85°; N2-C4-C6-N7 80°; hydrogen bond O5-H···N11 2.12 Å	0.00
2	O1-N2-C4-O5 142°; N2-C4-O5-H13 79°; N2-C4-C6-N7 -93°; hydrogen bond O5-H···N7 2.19 Å	0.35

15
O=[N+]([O-])[C@@H](O)c1nccnn1 conformer 1, 0.00 kcal/mol
O 1.1846 -1.0286 -2.5365
N 0.1826 -0.3938 -2.2605
O -0.9539 -0.6347 -2.6173
C 0.3685 0.8183 -1.3205
O -0.4686 1.8276 -1.6773
C 0.1077 0.2844 0.0697
N 1.0882 -0.3867 0.6821
C 0.7596 -0.8438 1.8777
C -0.5155 -0.6198 2.4031
N -1.4366 0.0636 1.7384
N -1.1079 0.5293 0.5354
H 1.4077 1.0988 -1.4527
H -1.3201 1.6652 -1.2476
H 1.5108 -1.3913 2.4308
H -0.8071 -0.9885 3.3753

15
O=[N+]([O-])[C@@H](O)c1nccnn1 conformer 2, 0.35 kcal/mol
O -0.2074 -2.2776 2.1063
N -0.1275 -1.0647 2.0624
O 0.6676 -0.3639 2.6614
C -1.1019 -0.3344 1.1172
O -1.5246 0.8277 1.6878
C -0.3344 -0.1155 -0.1661
N 0.3011 1.0561 -0.2661
C 0.9904 1.2115 -1.3823
C 1.0091 0.2002 -2.3436
N 0.3379 -0.9327 -2.1826
N -0.3557 -1.0974 -1.0565
H -1.9231 -1.0278 0.9804
H -0.8224 1.4810 1.5682
H 1.5272 2.1400 -1.5216
H 1.5636 0.2976 -3.2650

## CO[C@@H]1[C@@H](C(=O)CO)[C@](C(C)(C)C)(S(=O)(=O)CO)[C@@]1(N)OP(C)C

conformer	shape	relative energy (kcal/mol)
1	C1-O2-C3-C4 7°; C3-C4-C5-O6 17°; C4-C5-C7-O8 53°; C5-C7-O8-H32 -92°; C4-C9-C10-C11 57°; hydrogen bond O8-H···O18 1.89 Å; hydrogen bond O18-H···O16 2.15 Å; hydrogen bond N20-H···O15 2.27 Å	0.00
2	C1-O2-C3-C4 -93°; C3-C4-C5-O6 11°; C4-C5-C7-O8 -173°; C5-C7-O8-H32 -13°; C4-C9-C10-C11 177°; hydrogen bond O8-H···O6 2.06 Å; hydrogen bond O18-H···O16 2.24 Å; hydrogen bond N20-H···O18 2.01 Å	0.45
3	C1-O2-C3-C4 -84°; C3-C4-C5-O6 13°; C4-C5-C7-O8 -176°; C5-C7-O8-H32 -9°; C4-C9-C10-C11 56°; hydrogen bond O8-H···O6 2.04 Å; hydrogen bond O18-H···O15 2.24 Å; hydrogen bond N20-H···O16 2.25 Å	0.74
4	C1-O2-C3-C4 -82°; C3-C4-C5-O6 11°; C4-C5-C7-O8 -173°; C5-C7-O8-H32 -12°; C4-C9-C10-C11 56°; hydrogen bond O8-H···O6 2.07 Å; hydrogen bond O18-H···O16 1.97 Å	1.22
5	C1-O2-C3-C4 -165°; C3-C4-C5-O6 172°; C4-C5-C7-O8 -175°; C5-C7-O8-H32 1°; C4-C9-C10-C11 51°; hydrogen bond O8-H···O6 2.02 Å; hydrogen bond O18-H···O15 2.16 Å; hydrogen bond N20-H···O16 2.01 Å	4.39